# Deprotonation enthalpy by substituent, computed (gas phase, 298.15 K, machine-learned potential, ±2 kJ/mol)

{"substituent": "acetyl", "molecule": "CC(=O)Nc1ccc(C(C)=O)[nH]1", "product": "CC(=O)Nc1ccc(C(C)=O)[n-]1", "deprotonation_enthalpy_kj_per_mol": 1416.7}
{"substituent": "cyclopropyl", "molecule": "CC(=O)Nc1ccc(C2CC2)[nH]1", "product": "CC(=O)Nc1ccc(C2CC2)[n-]1", "deprotonation_enthalpy_kj_per_mol": 1454.8}
{"substituent": "fluoro", "molecule": "CC(=O)Nc1ccc(F)[nH]1", "product": "CC(=O)Nc1ccc(F)[n-]1", "deprotonation_enthalpy_kj_per_mol": 1420.0}
{"substituent": "carboxy", "molecule": "CC(=O)Nc1ccc(C(=O)O)[nH]1", "product": "CC(=O)Nc1ccc(C(=O)O)[n-]1", "deprotonation_enthalpy_kj_per_mol": 1419.2}
{"substituent": "amino", "molecule": "CC(=O)Nc1ccc(N)[nH]1", "product": "CC(=O)Nc1ccc(N)[n-]1", "deprotonation_enthalpy_kj_per_mol": 1448.1}
{"substituent": "acetoxy", "molecule": "CC(=O)Nc1ccc(OC(C)=O)[nH]1", "product": "CC(=O)Nc1ccc(OC(C)=O)[n-]1", "deprotonation_enthalpy_kj_per_mol": 1418.8}
{"substituent": "hydroxymethyl", "molecule": "CC(=O)Nc1ccc(CO)[nH]1", "product": "CC(=O)Nc1ccc(CO)[n-]1", "deprotonation_enthalpy_kj_per_mol": 1428.3}
{"substituent": "mercapto", "molecule": "CC(=O)Nc1ccc(S)[nH]1", "product": "CC(=O)Nc1ccc(S)[n-]1", "deprotonation_enthalpy_kj_per_mol": 1440.1}